Conformers (calculated, isolated molecules, atoms numbered as in the SMILES, hydrogens last, machine-learned potential, ±0.4 kJ/mol)

Cc1ccnc(C=O)c1

{"conformer": "1", "shape": "N5-C6-C7-O8 180°", "delta_e_kj_per_mol": 0.0}
{"conformer": "2", "shape": "N5-C6-C7-O8 -1°", "delta_e_kj_per_mol": 18.5}

CC(=O)O[C@@H]1CC[C@@H](C#N)[C@@H](Cl)C1

{"conformer": "1", "shape": "C1-C2-O4-C5 180°; C2-O4-C5-C6 -81°; O4 on C5 equatorial; C9 on C8 equatorial; Cl12 on C11 axial", "delta_e_kj_per_mol": 0.0}
{"conformer": "2", "shape": "C1-C2-O4-C5 -179°; C2-O4-C5-C6 64°; O4 on C5 equatorial; C9 on C8 equatorial; Cl12 on C11 axial", "delta_e_kj_per_mol": 7.8}
{"conformer": "3", "shape": "C1-C2-O4-C5 179°; C2-O4-C5-C6 -81°", "delta_e_kj_per_mol": 20.2}
{"conformer": "4", "shape": "C1-C2-O4-C5 179°; C2-O4-C5-C6 -80°", "delta_e_kj_per_mol": 24.4}
{"conformer": "5", "shape": "C1-C2-O4-C5 -180°; C2-O4-C5-C6 -80°", "delta_e_kj_per_mol": 25.0}